Geometry, calculated (isolated molecules, Å, at the energy minimum)

COc1ccc([C@H]2N[C@H]2C#N)cc1, C10H10N2O

Rotational constants (GHz): 1.736, 0.444, 0.401

23
C10H10N2O
C -0.262 -0.600 -0.510
H -0.407 0.806 2.561
N 2.801 -2.478 0.102
H 1.010 -3.254 2.629
C -0.324 -0.527 0.875
C -0.355 0.731 1.482
O -0.227 2.988 -1.331
H -1.035 2.423 -3.156
H -0.781 -1.612 2.702
C -0.256 1.802 -0.669
C 1.889 -2.606 0.801
H -0.247 -1.569 -0.989
C -0.163 2.932 -2.743
H -0.178 0.466 -2.361
H -0.349 2.863 1.183
C 0.768 -2.758 1.699
N -0.529 -3.034 1.069
C -0.335 -1.743 1.723
C -0.227 0.555 -1.287
C -0.323 1.886 0.723
H 0.745 2.428 -3.077
H -1.064 -3.662 1.655
H -0.151 3.963 -3.082

C(#C[C@H]1CCc2cnccc21)c1nccc2cccnc12, C18H13N3

Rotational constants (GHz): 0.641, 0.170, 0.137

34
C18H13N3
H -1.294 -1.218 2.595
H -3.854 1.651 3.178
H 2.586 -1.224 -4.746
C 0.035 -0.037 1.521
H -1.424 -1.119 -0.724
H -1.419 0.721 4.044
C 1.103 0.111 0.977
C -1.812 0.837 3.037
C 2.341 0.258 0.277
C -3.345 0.715 2.954
C 4.546 0.898 0.260
H -1.501 1.809 2.654
C -3.520 -0.651 -1.016
N 1.297 -0.659 -1.689
H 4.637 -0.295 -3.667
C 3.641 0.003 -1.767
C -2.380 -0.286 1.022
H -3.546 -0.986 -2.045
H -5.612 0.705 1.075
N -4.666 -0.153 -0.541
N 3.373 0.762 0.927
C 4.730 0.544 -1.050
H 0.504 -1.419 -3.408
C -4.675 0.293 0.721
H 5.690 0.675 -1.530
C 1.399 -1.017 -2.949
C 2.409 -0.149 -1.097
C 3.708 -0.397 -3.123
H 5.358 1.315 0.839
C -3.554 0.250 1.536
H -3.711 -0.036 3.658
C -1.293 -0.254 2.074
C -2.338 -0.742 -0.283
C 2.585 -0.906 -3.714

O/N=C/n1cc(F)nn1, C3H3FN4O

Rotational constants (GHz): 5.841, 0.842, 0.736

12
C3H3FN4O
N -0.949 0.315 1.593
H 1.087 1.463 0.162
C 1.558 0.297 -1.704
O -1.948 -0.044 2.494
H -1.556 -1.373 0.506
F 2.544 0.905 -2.325
N 1.012 -0.824 -2.209
C -0.916 -0.510 0.630
H -1.878 0.635 3.168
N 0.067 -1.205 -1.398
C 0.955 0.658 -0.533
N 0.023 -0.318 -0.383